## Binding of pairs of molecules (calculated, gas phase, best geometry found, against the relaxed molecules far apart, machine-learned potential, ±0.4 kJ/mol)

{"pair": "F/C=C/Br with ammonia, N", "interaction_energy_kj_per_mol": -16.0}
{"pair": "methanethiol, CS with c1cnc[nH]1", "interaction_energy_kj_per_mol": -20.2}
{"pair": "ClC1=CCCC1 with pyridine, c1ccncc1", "interaction_energy_kj_per_mol": -21.2}